**Heart of single atoms of F and Li, Li13F7, calculated**

Start (Å):
Li -0.02 1.90 0.09
F 0.78 3.51 -0.06
F 2.34 4.37 0.06
Li 4.12 4.35 -0.02
Li 5.50 3.11 -0.02
Li 5.86 1.53 0.03
Li 5.45 -0.25 -0.08
F 4.27 -1.67 -0.02
Li 2.96 -2.98 -0.02
Li 1.65 -4.17 0.03
F 0.52 -5.61 -0.03
Li -1.60 -4.23 -0.02
Li -2.90 -2.98 -0.07
F -4.26 -1.74 0.11
F -5.53 -0.29 -0.01
Li -5.83 1.43 -0.01
Li -5.51 3.05 -0.04
Li -4.20 4.30 0.03
Li -2.35 4.38 0.08
F -0.82 3.44 0.04

Relaxed: Li8F4 and Li5F3
Energy released: 814 kcal/mol, ±2%

Heated to 2200 K, 1.5 ps at each temperature: Li6F2, Li4F3 and Li3F2